# Computed reaction enthalpies from bond strengths (isolated molecules, 298.15 K, bond dissociation enthalpies in kcal/mol, ±0.4 kcal/mol)

CCCON=O + F (hydrogen fluoride) → CCCF + O=NO
Broken: C-O in CCCON=O 60.5, F-H in F (hydrogen fluoride) 136.3
Formed: C-F in CCCF 113.3, O-H in O=NO 78.9
ΔH = 196.8 - 192.2 = 4.6 kcal/mol